Proton affinities of CN1CCc2ncccc21, computed (gas phase, 298.15 K, machine-learned potential, ±2 kJ/mol)

ion formed	atom	proton affinity (kJ/mol)
CN1CCc2[nH+]cccc21	N	968.5
C[NH+]1CCc2ncccc21	N	914.4